Conformers of CS[C@@]1(OC(=O)[C@@H]2CCCCN2)CCCS1 (calculated, isolated molecules, atoms numbered as in the SMILES, hydrogens last, ±0.1 kcal/mol)

conformer: shape | ΔE (kcal/mol)
1: C1-S2-C3-O4 98°; S2-C3-O4-C5 -73°; C3-O4-C5-O6 -1°; O4-C5-C7-C8 -39°; C5 on C7 equatorial | 0.00
2: C1-S2-C3-O4 -49°; S2-C3-O4-C5 -69°; C3-O4-C5-O6 -2°; O4-C5-C7-C8 -42°; C5 on C7 equatorial | 0.64
3: C1-S2-C3-O4 -53°; S2-C3-O4-C5 -174°; C3-O4-C5-O6 -3°; O4-C5-C7-C8 154°; C5 on C7 equatorial | 1.24
4: C1-S2-C3-O4 69°; S2-C3-O4-C5 178°; C3-O4-C5-O6 -2°; O4-C5-C7-C8 169°; C5 on C7 equatorial | 1.27
5: C1-S2-C3-O4 -57°; S2-C3-O4-C5 90°; C3-O4-C5-O6 9°; O4-C5-C7-C8 179°; C5 on C7 equatorial | 2.27